Proton affinities (computed, isolated molecules, 298.15 K, from a machine-learned potential, ±0.5 kcal/mol)

C#CN1CCN(S(C)(=O)=O)CC1

| ion formed | atom | proton affinity (kcal/mol) |
| --- | --- | --- |
| C#CN1CCN(S(C)(=O)=[OH+])CC1 | O | 200.3 |

O=C(O)C(O)C(=O)OCF

| ion formed | atom | proton affinity (kcal/mol) |
| --- | --- | --- |
| O=C(OCF)C(O)C(O)=[OH+] | O | 193.2 |
| O=C(O)C(O)C(=[OH+])OCF | O | 191.7 |
| O=C(O)C([OH2+])C(=O)OCF | O | 187.3 |
| O=C(O)C(O)C(=O)[OH+]CF | O | 174.4 |
| O=C([OH2+])C(O)C(=O)OCF | O | 171.1 |

CCc1ncc(O)cn1

| ion formed | atom | proton affinity (kcal/mol) |
| --- | --- | --- |
| CCc1ncc(O)c[nH+]1 | N | 219.4 |
| CCc1ncc([OH2+])cn1 | O | 167.4 |